# Computed electron affinities of radicals (isolated molecules, 298.15 K, ±0.5 kcal/mol)

radical	anion	electron affinity (kcal/mol)
[CH2]C(=O)C(N)C(=O)NC[N+](=O)[O-]	[CH2-]C(=O)C(N)C(=O)NC[N+](=O)[O-]	62.3
CC(=O)[C](N)C(=O)NC[N+](=O)[O-]	CC(=O)[C-](N)C(=O)NC[N+](=O)[O-]	53.6
CC(=O)C(N)C(=O)[N]C[N+](=O)[O-]	CC(=O)C(N)C(=O)[N-]C[N+](=O)[O-]	91.4
O=C1[CH]CC(Cl)CC1CO	O=C1[CH-]CC(Cl)CC1CO	57.1
O=C1CCC(Cl)C[C]1CO	O=C1CCC(Cl)C[C-]1CO	54.1
[O]CC1CC(Cl)CCC1=O	O=C1CCC(Cl)CC1C[O-]	62.3
CC[N]C(=O)CC(C)C	CC[N-]C(=O)CC(C)C	62.3
CCNC(=O)[CH]C(C)C	CCNC(=O)[CH-]C(C)C	33.1